# Conformers of C/C=C/C=C/C=C/S(C)(=O)=O, computed (isolated molecules, atoms numbered as in the SMILES, hydrogens last, ±0.4 kJ/mol)

conformer	shape	relative energy (kJ/mol)
1	C2-C3-C4-C5 180°; C4-C5-C6-C7 180°; C6-C7-S8-C9 112°	0.0
2	C2-C3-C4-C5 179°; C4-C5-C6-C7 -21°; C6-C7-S8-C9 114°	12.6
3	C2-C3-C4-C5 180°; C4-C5-C6-C7 -20°; C6-C7-S8-C9 -110°	13.3
4	C2-C3-C4-C5 -29°; C4-C5-C6-C7 180°; C6-C7-S8-C9 111°	13.4